One bond to hydrogen stretched or pressed, computed positions (Å) and forces (eV/Å, ±0.009). Atoms in the order of the SMILES, hydrogens last

molecule                             bond    relaxed length (Å)  length (Å)  force on H, away from its neighbour (eV/Å)  energy above the relaxed shape (eV)
Clc1ccc([C@@H]2[C@H]3CCC[C@H]32)cc1  C8–H18  1.091               0.960       6.304                                       0.361

## Clc1ccc([C@@H]2[C@H]3CCC[C@H]32)cc1

atom  x (Å)   y (Å)   z (Å)   Fx (eV/Å)  Fy (eV/Å)  Fz (eV/Å)
Cl1   3.923   3.352   -2.330  -0.007     -0.005     -0.001
C2    2.673   2.328   -1.702  0.021      0.015      0.003
C3    2.758   1.868   -0.396  -0.032     -0.026     0.007
C4    1.754   1.048   0.103   0.030      0.022      0.016
C5    0.660   0.680   -0.685  -0.009     -0.008     -0.025
C6    -0.423  -0.193  -0.175  0.002      0.007      0.009
C7    -0.840  -0.092  1.275   0.060      -0.071     0.033
C8    -2.251  -0.521  1.618   4.123      -4.032     1.672
C9    -2.437  -1.864  0.896   0.076      -0.066     0.039
C10   -1.032  -2.486  0.841   -0.024     -0.002     -0.008
C11   -0.090  -1.302  0.797   0.005      -0.007     -0.004
C12   0.604   1.160   -1.994  -0.023     -0.017     0.008
C13   1.601   1.980   -2.509  0.005      0.008      -0.010
H14   3.600   2.148   0.220   0.004      0.003      -0.001
H15   1.832   0.695   1.124   -0.001     0.004      -0.016
H16   -1.204  -0.391  -0.899  0.005      -0.002     -0.008
H17   -0.355  0.669   1.870   0.002      0.001      -0.003
H18   -2.914  0.125   1.364   -4.345     4.235      -1.710
H19   -2.321  -0.658  2.700   0.075      -0.078     0.014
H20   -3.157  -2.508  1.396   0.012      0.000      -0.009
H21   -2.809  -1.695  -0.114  -0.007     0.011      -0.003
H22   -0.835  -3.057  1.751   -0.002     0.001      -0.003
H23   -0.912  -3.162  -0.006  0.008      -0.001     0.000
H24   0.955   -1.445  1.035   0.007      0.002      -0.006
H25   -0.233  0.888   -2.624  0.011      0.005      0.010
H26   1.548   2.347   -3.523  0.001      0.001      -0.004